# Conformers (calculated, gas phase, atoms numbered as in the SMILES, hydrogens last, machine-learned potential, ±0.1 kcal/mol)

## C[C@@H]1CC[C@@H](OC(F)(F)F)[C@H](Cl)[C@H](C#CNC(=O)CB(O)O)S1

conformer: shape, relative energy (kcal/mol)
1: C4-C5-O6-C7 -98°; C5-O6-C7-F8 56°; C15-N16-C17-O18 -164°; N16-C17-C19-B20 -91°; C17-C19-B20-O21 129°, 0.00
2: C4-C5-O6-C7 -102°; C5-O6-C7-F8 -62°; C15-N16-C17-O18 175°; N16-C17-C19-B20 66°; C17-C19-B20-O21 -143°, 0.44
3: C4-C5-O6-C7 -127°; C5-O6-C7-F8 -179°; C15-N16-C17-O18 -163°; N16-C17-C19-B20 -98°; C17-C19-B20-O21 139°, 0.71
4: C4-C5-O6-C7 -102°; C5-O6-C7-F8 -61°; C15-N16-C17-O18 175°; N16-C17-C19-B20 81°; C17-C19-B20-O21 168°, 4.22
5: C4-C5-O6-C7 -102°; C5-O6-C7-F8 176°; C15-N16-C17-O18 172°; N16-C17-C19-B20 72°; C17-C19-B20-O21 -174°, 4.71

## CC(=O)[C@@H]1CCC[C@@H](F)N1

1: C1-C2-C4-C5 -45°; C2 on C4 equatorial; F9 on C8 axial, 0.00
2: C1-C2-C4-C5 61°; C2 on C4 equatorial; F9 on C8 axial, 1.97
3: C1-C2-C4-C5 -51°, 4.69
4: C1-C2-C4-C5 -153°; C2 on C4 equatorial; F9 on C8 axial, 5.73
5: C1-C2-C4-C5 63°, 6.63

## CC(=O)[C@@H]1CCC[C@H](F)N1

1: C1-C2-C4-C5 168°; C2 on C4 axial; F9 on C8 axial, 0.00
2: C1-C2-C4-C5 -24°; C2 on C4 axial; F9 on C8 axial, 1.24
3: C1-C2-C4-C5 -47°; hydrogen bond N10-H···O3 2.17 Å, 2.31
4: C1-C2-C4-C5 -71°; hydrogen bond N10-H···O3 2.13 Å, 2.76

## C=CCC[C@@H](C(=O)O)c1ccc(Cl)cc1

1: C1-C2-C3-C4 121°; C2-C3-C4-C5 -63°; C3-C4-C5-C6 178°; C4-C5-C6-O7 30°; C5-C6-O8-H24 -177°, 0.00
2: C1-C2-C3-C4 121°; C2-C3-C4-C5 -62°; C3-C4-C5-C6 180°; C4-C5-C6-O7 32°; C5-C6-O8-H24 -177°, 0.02
3: C1-C2-C3-C4 -115°; C2-C3-C4-C5 -177°; C3-C4-C5-C6 66°; C4-C5-C6-O7 35°; C5-C6-O8-H24 -176°, 0.78
4: C1-C2-C3-C4 117°; C2-C3-C4-C5 178°; C3-C4-C5-C6 65°; C4-C5-C6-O7 34°; C5-C6-O8-H24 -176°, 0.87
5: C1-C2-C3-C4 111°; C2-C3-C4-C5 60°; C3-C4-C5-C6 61°; C4-C5-C6-O7 38°; C5-C6-O8-H24 -177°, 1.26

## CC(C)c1cc(CO)[nH]n1

1: C1-C2-C4-C5 63°; C5-C6-C7-O8 -136°; C6-C7-O8-H21 61°, 0.00
2: C1-C2-C4-C5 -62°; C5-C6-C7-O8 -180°; C6-C7-O8-H21 179°, 0.79
3: C1-C2-C4-C5 117°; C5-C6-C7-O8 179°; C6-C7-O8-H21 179°, 1.09
4: C1-C2-C4-C5 63°; C5-C6-C7-O8 44°; C6-C7-O8-H21 46°, 1.55
5: C1-C2-C4-C5 118°; C5-C6-C7-O8 45°; C6-C7-O8-H21 47°, 1.88

## CC(=O)NC/C=C/c1cccc(C=O)c1

1: C1-C2-N4-C5 -176°; C2-N4-C5-C6 84°; N4-C5-C6-C7 122°; C6-C7-C8-C9 -8°; C11-C12-C13-O14 -180°, 0.00
2: C1-C2-N4-C5 -175°; C2-N4-C5-C6 78°; N4-C5-C6-C7 122°; C6-C7-C8-C9 6°; C11-C12-C13-O14 180°, 0.05
3: C1-C2-N4-C5 175°; C2-N4-C5-C6 -81°; N4-C5-C6-C7 -122°; C6-C7-C8-C9 -173°; C11-C12-C13-O14 0°, 0.17
4: C1-C2-N4-C5 -177°; C2-N4-C5-C6 79°; N4-C5-C6-C7 121°; C6-C7-C8-C9 7°; C11-C12-C13-O14 0°, 0.31
5: C1-C2-N4-C5 177°; C2-N4-C5-C6 -116°; N4-C5-C6-C7 -121°; C6-C7-C8-C9 168°; C11-C12-C13-O14 178°, 0.39